Isomers, computed (isolated molecules, 298.15 K, ±0.2 kcal/mol)

**C9H9NO3S**

| isomer | relative enthalpy (kcal/mol) |
| --- | --- |
| CS[C@H]1O[C@@H]1c1ccc([N+](=O)[O-])cc1 | 0.0 |
| CS[C@H]1O[C@H]1c1ccc([N+](=O)[O-])cc1 | 0.7 |

**C13H17Cl**

| isomer | relative enthalpy (kcal/mol) |
| --- | --- |
| CC(C)(C)C/C=C/c1cccc(Cl)c1 | 0.0 |
| CC(C)(C)C/C=C\c1cccc(Cl)c1 | 2.2 |

**C4H9NO3SSi**

| isomer | relative enthalpy (kcal/mol) |
| --- | --- |
| CS(=O)(=O)[C@H]1C(=O)N[C@@H]1[SiH3] | 0.0 |
| CS(=O)(=O)[C@](O)(C#N)C[SiH3] | 1.3 |
| CS(=O)(=O)CC(=O)/N=C\[SiH3] | 4.9 |
| C[S@](=O)CC(=O)O/N=C\[SiH3] | 38.8 |